# Computed conformers (gas phase, atoms numbered as in the SMILES, hydrogens last, ±0.4 kJ/mol)

## CC(=O)Nc1cccc2c1NCC[C@H](NCNN)CC2

conformer,shape,energy above the lowest (kJ/mol)
1,C1-C2-N4-C5 180°; C2-N4-C5-C6 -8°; C13-C14-N15-C16 59°; C14-N15-C16-N17 52°; N15-C16-N17-N18 69°,0.0
2,C1-C2-N4-C5 179°; C2-N4-C5-C6 -8°; C13-C14-N15-C16 155°; C14-N15-C16-N17 137°; N15-C16-N17-N18 -61°,1.6
3,C1-C2-N4-C5 -177°; C2-N4-C5-C6 23°; C13-C14-N15-C16 72°; C14-N15-C16-N17 -96°; N15-C16-N17-N18 -172°,4.7
4,C1-C2-N4-C5 176°; C2-N4-C5-C6 -27°; C13-C14-N15-C16 66°; C14-N15-C16-N17 170°; N15-C16-N17-N18 -173°,5.0
5,C1-C2-N4-C5 179°; C2-N4-C5-C6 -27°; C13-C14-N15-C16 69°; C14-N15-C16-N17 -94°; N15-C16-N17-N18 -71°,11.8

## CC(=O)Nc1cccc2cc(C(F)(F)F)ncc12

conformer,shape,energy above the lowest (kJ/mol)
1,C1-C2-N4-C5 177°; C2-N4-C5-C6 -4°; C10-C11-C12-F13 -119°,0.0
2,C1-C2-N4-C5 170°; C2-N4-C5-C6 -117°; C10-C11-C12-F13 123°,6.2
3,C1-C2-N4-C5 -4°; C2-N4-C5-C6 -54°; C10-C11-C12-F13 0°,9.7
4,C1-C2-N4-C5 -7°; C2-N4-C5-C6 -105°; C10-C11-C12-F13 0°,9.9
5,C1-C2-N4-C5 -5°; C2-N4-C5-C6 -102°; C10-C11-C12-F13 0°,10.1

## CC(=O)Nc1cccc2ccncc12

conformer,shape,energy above the lowest (kJ/mol)
1,C1-C2-N4-C5 -178°; C2-N4-C5-C6 -2°,0.0
2,C1-C2-N4-C5 170°; C2-N4-C5-C6 -117°,7.8
3,C1-C2-N4-C5 -2°; C2-N4-C5-C6 -53°,8.3
4,C1-C2-N4-C5 5°; C2-N4-C5-C6 105°,8.7

## CC(=O)Nc1cccc2cnc(CO[C@H]3CCOCO3)cc12

conformer,shape,energy above the lowest (kJ/mol)
1,C1-C2-N4-C5 -180°; C2-N4-C5-C6 -5°; N11-C12-C13-O14 169°; C12-C13-O14-C15 105°; C13-O14-C15-C16 168°; O14 on C15 equatorial,0.0
2,C1-C2-N4-C5 176°; C2-N4-C5-C6 -10°; N11-C12-C13-O14 167°; C12-C13-O14-C15 -84°; C13-O14-C15-C16 170°; O14 on C15 equatorial,4.2
3,C1-C2-N4-C5 7°; C2-N4-C5-C6 -56°; N11-C12-C13-O14 -174°; C12-C13-O14-C15 74°; C13-O14-C15-C16 119°; O14 on C15 axial,11.9
4,C1-C2-N4-C5 -177°; C2-N4-C5-C6 -11°; N11-C12-C13-O14 -177°; C12-C13-O14-C15 -176°; C13-O14-C15-C16 174°,15.4
5,C1-C2-N4-C5 -177°; C2-N4-C5-C6 -6°; N11-C12-C13-O14 168°; C12-C13-O14-C15 -84°; C13-O14-C15-C16 168°,17.1

## CC(=O)Nc1cccc2cnccc12

conformer,shape,energy above the lowest (kJ/mol)
1,C1-C2-N4-C5 -178°; C2-N4-C5-C6 -3°,0.0
2,C1-C2-N4-C5 -171°; C2-N4-C5-C6 117°,7.4
3,C1-C2-N4-C5 6°; C2-N4-C5-C6 -104°,7.5
4,C1-C2-N4-C5 1°; C2-N4-C5-C6 -56°,7.5

## CC(=O)Nc1cccc2ncc3c(CN)nncc3c12

conformer,shape,energy above the lowest (kJ/mol)
1,C1-C2-N4-C5 -175°; C2-N4-C5-C6 30°; C12-C13-C14-N15 -70°; C13-C14-N15-H31 178°,0.0
2,C1-C2-N4-C5 -176°; C2-N4-C5-C6 28°; C12-C13-C14-N15 -71°; C13-C14-N15-H31 -66°,0.3
3,C1-C2-N4-C5 179°; C2-N4-C5-C6 31°; C12-C13-C14-N15 63°; C13-C14-N15-H31 66°,0.3
4,C1-C2-N4-C5 166°; C2-N4-C5-C6 -116°; C12-C13-C14-N15 62°; C13-C14-N15-H31 -180°,1.2
5,C1-C2-N4-C5 166°; C2-N4-C5-C6 -115°; C12-C13-C14-N15 -69°; C13-C14-N15-H31 -65°,1.2